Geometry (calculated, gas phase, Å, at the energy minimum):

24
C10H11FO2
H 1.0676 0.9644 -3.5886
O -3.6431 0.4048 1.5725
H -2.9777 -1.6205 1.3868
C 1.2978 0.7153 -2.5636
C 2.3759 1.3140 -1.9365
F 3.1138 2.2029 -2.6225
H 2.2091 -0.1382 1.0917
H -2.5527 1.7971 2.5141
H 0.5008 -1.7982 1.1643
C 2.7207 1.0245 -0.6306
H -0.2995 -0.6855 -2.3275
H -1.8800 -0.6075 -0.3010
C -2.5791 0.8808 1.9003
O -2.0854 -1.9546 1.2496
H -0.6511 1.0887 1.0646
C -1.3641 -0.9139 0.6159
C 0.5418 -0.2036 -1.8462
C 0.8519 -0.5227 -0.5225
H -0.7339 0.0255 2.4559
C -0.0037 -1.4906 0.2468
H -0.1830 -2.3923 -0.3395
C 1.9483 0.1021 0.0691
C -1.2481 0.2974 1.5276
H 3.5738 1.5097 -0.1805

Structure: O=CC[C@H](O)Cc1ccc(F)cc1